Computed reaction thermochemistry (isolated molecules, 298.15 K, ±0.5 to 1 kcal/mol)

reaction: type; heat of reaction (kcal/mol)
Sc1ncno1 + ClCl = Sc1nc(Cl)no1 + Cl: chlorination of the aromatic ring; -25.3
Sc1ncno1 + O[N+](=O)[O-] = O=[N+]([O-])c1noc(S)n1 + O: nitration of the aromatic ring with nitric acid; -17.1
CC(=O)NCNC(=O)C(N)S + ClCl = NC(S)C(=O)NCNC(=O)CCl + Cl: chlorination of a saturated carbon; -23.8
CC(=O)NCNC(=O)C(N)S + O = CC(=O)O + NCNC(=O)C(N)S: hydrolysis of the C(=O)-N bond; 5.8
CC(=O)NCNC(=O)C(N)S + C = CC + NC(S)C(=O)NCNC=O: exchange of groups with methane; 9.2
CC(=O)NCNC(=O)C(N)S + ClCl = CC(=O)NC(Cl)NC(=O)C(N)S + Cl: chlorination of a saturated carbon; -26.9
CCOC1CCCC1C(=O)Nc1ccncn1 + C = CC + COC1CCCC1C(=O)Nc1ccncn1: exchange of groups with methane; 6.6
CCOC1CCCC1C(=O)Nc1ccncn1 + O[N+](=O)[O-] = CCOC1CCCC1C(=O)Nc1cc([N+](=O)[O-])ncn1 + O: nitration of the aromatic ring with nitric acid; -26.7
CCOC1CCCC1C(=O)Nc1ccncn1 + ClCl = CCOC1(Cl)CCCC1C(=O)Nc1ccncn1 + Cl: chlorination of a saturated carbon; -31.1
CCOC1CCCC1C(=O)Nc1ccncn1 + ClCl = CCOC1CCCC1C(=O)Nc1ccnc(Cl)n1 + Cl: chlorination of the aromatic ring; -28.3
CCOC1CCCC1C(=O)Nc1ccncn1 + ClCl = CCOC1CCC(Cl)C1C(=O)Nc1ccncn1 + Cl: chlorination of a saturated carbon; -29.1
CCOC1CCCC1C(=O)Nc1ccncn1 + O[N+](=O)[O-] = CCOC1CCCC1C(=O)Nc1ncncc1[N+](=O)[O-] + O: nitration of the aromatic ring with nitric acid; -20.4
CCOC1CCCC1C(=O)Nc1ccncn1 + ClCl = CCOC1CCCC1C(=O)Nc1ncncc1Cl + Cl: chlorination of the aromatic ring; -21.0
CCOC1CCCC1C(=O)Nc1ccncn1 + O = CCOC1CCCC1C(=O)O + Nc1ccncn1: hydrolysis of the C(=O)-N bond; 4.0
CS(=O)(=O)COCC(=O)O + C = CCOCS(C)(=O)=O + O=CO: exchange of groups with methane; 6.1
CS(=O)(=O)COCC(=O)O + ClCl = CS(=O)(=O)COC(Cl)C(=O)O + Cl: chlorination of a saturated carbon; -24.7
CS(=O)(=O)COCC(=O)O + ClCl = CS(=O)(=O)C(Cl)OCC(=O)O + Cl: chlorination of a saturated carbon; -26.3
CS(=O)(=O)COCC(=O)O + CO = COC(=O)COCS(C)(=O)=O + O: esterification with methanol; -5.4
CS(=O)(=O)COCC(=O)O + CN = CNC(=O)COCS(C)(=O)=O + O: condensation of the acid with methylamine; -9.4
CS(=O)(=O)COCC(=O)O = COCS(C)(=O)=O + O=C=O: loss of carbon dioxide; -7.0
CS(=O)(=O)COCC(=O)O + C = CC(=O)O + COCS(C)(=O)=O: exchange of groups with methane; 2.1